Electron affinities of radicals (calculated, gas phase, 298.15 K, machine-learned potential, ±0.5 kcal/mol)

radical: anion, electron affinity (kcal/mol)
[NH]Cc1cccc(O)n1: [NH-]Cc1cccc(O)n1, 24.5
[NH]Cc1cccc(Cc2ccccc2)n1: [NH-]Cc1cccc(Cc2ccccc2)n1, 25.3
[NH]Cc1cccc(S)n1: [NH-]Cc1cccc(S)n1, 26.5
[NH]Cc1cccc(F)n1: [NH-]Cc1cccc(F)n1, 26.8
[NH]Cc1cccc(Cl)n1: [NH-]Cc1cccc(Cl)n1, 28.3
[NH]Cc1cccc([N+](=O)[O-])n1: [NH-]Cc1cccc([N+](=O)[O-])n1, 36.0
[NH]c1cccc(C2CC2)n1: [NH-]c1cccc(C2CC2)n1, 43.9
Nc1cccc(C[O])n1: Nc1cccc(C[O-])n1, 47.9
[NH]c1cccc(-c2ccccc2)n1: [NH-]c1cccc(-c2ccccc2)n1, 49.9
[NH]c1cccc(CO)n1: [NH-]c1cccc(CO)n1, 53.0
[NH]c1cccc(Cl)n1: [NH-]c1cccc(Cl)n1, 55.0
[NH]c1cccc(Br)n1: [NH-]c1cccc(Br)n1, 56.3
NCc1cccc([S])n1: NCc1cccc([S-])n1, 62.6
[NH]c1cccc(C(=O)O)n1: [NH-]c1cccc(C(=O)O)n1, 63.8
NCc1cccc([O])n1: NCc1cccc([O-])n1, 64.6
Nc1cccc(C([O])=O)n1: Nc1cccc(C(=O)[O-])n1, 79.5